Enthalpies of isomers (calculated, isolated molecules, 298.15 K)

C11H10BF3O3 (±1.2 kJ/mol)

isomer	relative enthalpy (kJ/mol)
O=C[C@H](/C=C\B(O)O)c1ccc(C(F)(F)F)cc1	0
O=C[C@H](/C=C/B(O)O)c1ccc(C(F)(F)F)cc1	0

C16H31N2O2P (±4 kJ/mol)

isomer	relative enthalpy (kJ/mol)
CC(=O)N[C@H]1CCCC[C@@H](CO[C@H]2CC[C@H](P(C)C)C2)N1	0
C[P@](COCN1CCC1)[C@@H]1CCC[C@H]2CN[C@]2(CCO)C1	287

C15H17N3O3SSi (±1.4 kJ/mol)

isomer	relative enthalpy (kJ/mol)
Cc1noc(/C=C/C#Cc2csnc2C(=O)OC[Si](C)(C)C)n1	0
Cc1noc(/C=C\C#Cc2csnc2C(=O)OC[Si](C)(C)C)n1	1

C11H12O2S (±1 kJ/mol)

isomer	relative enthalpy (kJ/mol)
C[S@](=O)C1=C[C@H](Oc2ccccc2)C1	0
C[S@](=O)C1=C[C@@H](Oc2ccccc2)C1	1

C4H5N3O3 (±0.8 kJ/mol)

isomer	relative enthalpy (kJ/mol)
O/N=C\ONc1ncco1	0
O/N=C/ONc1ncco1	8

C11H20O4S (±1.1 kJ/mol)

isomer	relative enthalpy (kJ/mol)
C[C@]12OCS[C@H](CCO)[C@@H]1C[C@H](O)C[C@H]2O	0
C[C@]12OCS[C@H](CCO)[C@@H]1C[C@H](O)C[C@@H]2O	1
C[C@]12OCS[C@H](CCO)[C@H]1C[C@H](O)C[C@@H]2O	5
C[C@]12OCS[C@H](CCO)[C@H]1C[C@@H](O)C[C@@H]2O	7